## Electron affinities of radicals, calculated (isolated molecules, 298.15 K, machine-learned potential, ±0.02 eV)

radical: anion | electron affinity (eV)
O=C[C](O)C(=O)CF: O=C[C-](O)C(=O)CF | 2.612
[O]C(C=O)C(=O)CF: O=CC([O-])C(=O)CF | 3.189
O=CC(O)C(=O)[CH]F: O=CC(O)C(=O)[CH-]F | 2.552
C=C(C)C([O])C(O)C=O: C=C(C)C([O-])C(O)C=O | 3.166
C=C(C)C(O)[C](O)C=O: C=C(C)C(O)[C-](O)C=O | 1.828
C=C(C)C(O)C([O])C=O: C=C(C)C(O)C([O-])C=O | 3.153